## Conformers (computed, isolated molecules, atoms numbered as in the SMILES, hydrogens last, machine-learned potential, ±0.1 kcal/mol)

### CCN1[C@@H](OC)[C@@](Cl)(S(C)(=O)=O)C[C@@H]1O

conformer,shape,ΔE (kcal/mol)
1,C1-C2-N3-C4 60°; N3-C4-O5-C6 -142°; C4-C7-S9-C10 -172°; C13-C14-O15-H31 -73°,0.00
2,C1-C2-N3-C4 68°; N3-C4-O5-C6 -123°; C4-C7-S9-C10 77°; C13-C14-O15-H31 -70°,0.84
3,C1-C2-N3-C4 -153°; N3-C4-O5-C6 -64°; C4-C7-S9-C10 68°; C13-C14-O15-H31 -52°,2.14
4,C1-C2-N3-C4 -174°; N3-C4-O5-C6 -156°; C4-C7-S9-C10 50°; C13-C14-O15-H31 65°,2.23
5,C1-C2-N3-C4 48°; N3-C4-O5-C6 -157°; C4-C7-S9-C10 50°; C13-C14-O15-H31 62°,3.41

### CP(C)ONc1cc(Cl)ncc1N[C@@H](NO)c1c[nH]cc1Br

conformer,shape,ΔE (kcal/mol)
1,C1-P2-O4-N5 178°; P2-O4-N5-C6 129°; O4-N5-C6-C7 -13°; C11-C12-N13-C14 83°; C12-N13-C14-N15 62°; hydrogen bond N5-H···O16 2.04 Å,0.00
2,C1-P2-O4-N5 -173°; P2-O4-N5-C6 113°; O4-N5-C6-C7 -14°; C11-C12-N13-C14 -9°; C12-N13-C14-N15 172°,1.27
3,C1-P2-O4-N5 52°; P2-O4-N5-C6 122°; O4-N5-C6-C7 -13°; C11-C12-N13-C14 -9°; C12-N13-C14-N15 174°,1.33
4,C1-P2-O4-N5 179°; P2-O4-N5-C6 128°; O4-N5-C6-C7 -9°; C11-C12-N13-C14 66°; C12-N13-C14-N15 92°; hydrogen bond N5-H···O16 2.09 Å,1.45
5,C1-P2-O4-N5 177°; P2-O4-N5-C6 132°; O4-N5-C6-C7 -23°; C11-C12-N13-C14 -105°; C12-N13-C14-N15 72°,3.06

### FC#CC[C@@H]1CO1

conformer,shape,ΔE (kcal/mol)
1,C3-C4-C5-C6 -95°,0.00
2,C3-C4-C5-C6 23°,0.47
3,C3-C4-C5-C6 150°,0.59

### C=C[C@@H](OC/C=C/F)C1CC1

conformer,shape,ΔE (kcal/mol)
1,C1-C2-C3-O4 -9°; C2-C3-O4-C5 -83°; C3-O4-C5-C6 -77°; O4-C5-C6-C7 118°; C2-C3-C9-C10 154°,0.00
2,C1-C2-C3-O4 123°; C2-C3-O4-C5 -72°; C3-O4-C5-C6 -179°; O4-C5-C6-C7 0°; C2-C3-C9-C10 -86°,0.02
3,C1-C2-C3-O4 120°; C2-C3-O4-C5 -75°; C3-O4-C5-C6 173°; O4-C5-C6-C7 117°; C2-C3-C9-C10 -87°,0.10
4,C1-C2-C3-O4 120°; C2-C3-O4-C5 -71°; C3-O4-C5-C6 172°; O4-C5-C6-C7 116°; C2-C3-C9-C10 84°,0.31
5,C1-C2-C3-O4 -9°; C2-C3-O4-C5 -83°; C3-O4-C5-C6 -77°; O4-C5-C6-C7 120°; C2-C3-C9-C10 -163°,0.53

### C=C[C@@H](OC/C=C\F)C1CC1

conformer,shape,ΔE (kcal/mol)
1,C1-C2-C3-O4 115°; C2-C3-O4-C5 -74°; C3-O4-C5-C6 -76°; O4-C5-C6-C7 114°; C2-C3-C9-C10 84°,0.00
2,C1-C2-C3-O4 117°; C2-C3-O4-C5 -75°; C3-O4-C5-C6 -76°; O4-C5-C6-C7 115°; C2-C3-C9-C10 -158°,0.10
3,C1-C2-C3-O4 120°; C2-C3-O4-C5 -73°; C3-O4-C5-C6 177°; O4-C5-C6-C7 128°; C2-C3-C9-C10 -87°,0.78
4,C1-C2-C3-O4 -11°; C2-C3-O4-C5 -79°; C3-O4-C5-C6 176°; O4-C5-C6-C7 -129°; C2-C3-C9-C10 154°,1.29
5,C1-C2-C3-O4 126°; C2-C3-O4-C5 -114°; C3-O4-C5-C6 69°; O4-C5-C6-C7 -125°; C2-C3-C9-C10 -156°,2.00